# Conformers, computed (gas phase, atoms numbered as in the SMILES, hydrogens last, ±0.1 kcal/mol)

## O[C@H]1c2csc(F)c2[C@]1(Br)CSc1cccc2ccnnc12

conformer: shape | ΔE (kcal/mol)
1: H23-O1-C2-C3 -60°; C8-C9-C11-S12 -57°; C9-C11-S12-C13 67°; C11-S12-C13-C14 -130° | 0.00
2: H23-O1-C2-C3 -57°; C8-C9-C11-S12 -62°; C9-C11-S12-C13 71°; C11-S12-C13-C14 62° | 1.45
3: H23-O1-C2-C3 174°; C8-C9-C11-S12 -63°; C9-C11-S12-C13 -120°; C11-S12-C13-C14 -134°; hydrogen bond O1-H···N20 2.16 Å | 1.83
4: H23-O1-C2-C3 -60°; C8-C9-C11-S12 75°; C9-C11-S12-C13 -66°; C11-S12-C13-C14 141° | 2.12
5: H23-O1-C2-C3 -150°; C8-C9-C11-S12 -55°; C9-C11-S12-C13 69°; C11-S12-C13-C14 -133° | 2.71

## O[C@H]1c2nccc(Cl)c2[C@@H]1C(F)F

1: H14-O1-C2-C3 72°; C9-C10-C11-F12 -51° | 0.00
2: H14-O1-C2-C3 175°; C9-C10-C11-F12 -167° | 0.97

## O/C=C(/C(F)F)n1nnnc1C(F)F

1: H15-O1-C2-C3 13°; C2-C3-C4-F5 114°; C2-C3-N7-N8 -28°; N10-C11-C12-F13 -112°; hydrogen bond O1-H···N8 1.92 Å | 0.00
2: H15-O1-C2-C3 -6°; C2-C3-C4-F5 -122°; C2-C3-N7-N8 -108°; N10-C11-C12-F13 -130° | 1.42
3: H15-O1-C2-C3 -7°; C2-C3-C4-F5 -127°; C2-C3-N7-N8 14°; N10-C11-C12-F13 -125°; hydrogen bond O1-H···N8 1.83 Å | 1.64
4: H15-O1-C2-C3 14°; C2-C3-C4-F5 -113°; C2-C3-N7-N8 -30°; N10-C11-C12-F13 -116°; hydrogen bond O1-H···N8 1.92 Å | 1.90
5: H15-O1-C2-C3 15°; C2-C3-C4-F5 -6°; C2-C3-N7-N8 -36°; N10-C11-C12-F13 -105°; hydrogen bond O1-H···N8 1.98 Å | 3.98